Vibrations (calculated, gas phase, harmonic):

COC(=O)[C@H]1CC[C@]1(/C=N\O)C(C)C, C10H17NO3

Harmonic vibrations (cm^-1): 48, 55, 74, 98, 118, 158, 180, 197, 201, 209, 230, 239, 261, 297, 313, 342, 355, 402, 426, 454, 465, 562, 626, 680, 711, 763, 794, 854, 871, 903, 913, 924, 935, 961, 969, 976, 998, 1024, 1075, 1088, 1109, 1144, 1162, 1186, 1202, 1210, 1219, 1230, 1238, 1272, 1281, 1295, 1342, 1349, 1367, 1387, 1392, 1410, 1428, 1477, 1478, 1490, 1494, 1496, 1501, 1509, 1512, 1517, 1704, 1790, 3013, 3034, 3041, 3065, 3082, 3092, 3106, 3110, 3114, 3116, 3130, 3142, 3147, 3158, 3159, 3179, 3840
Zero-point energy: 166.5 kcal/mol
Entropy at 298.15 K (vibrations below 60 cm^-1 counted as 60): 511.5 J/(mol K)
Rotational constants (GHz): 0.965, 0.510, 0.487

COC(=O)[C@H]1CC[C@@]1(/C=N/O)C(C)C, C10H17NO3

Harmonic vibrations (cm^-1): 33, 57, 78, 92, 101, 152, 160, 175, 187, 217, 231, 239, 254, 283, 308, 338, 370, 390, 397, 406, 477, 510, 539, 654, 723, 745, 785, 868, 884, 915, 937, 948, 959, 966, 972, 974, 996, 1052, 1070, 1088, 1122, 1143, 1165, 1184, 1195, 1214, 1218, 1233, 1238, 1276, 1281, 1287, 1302, 1364, 1383, 1391, 1408, 1426, 1443, 1475, 1478, 1493, 1495, 1496, 1502, 1507, 1515, 1518, 1695, 1779, 3030, 3033, 3036, 3063, 3064, 3087, 3103, 3106, 3114, 3114, 3123, 3125, 3141, 3144, 3153, 3178, 3845
Zero-point energy: 166.1 kcal/mol
Entropy at 298.15 K (vibrations below 60 cm^-1 counted as 60): 518.5 J/(mol K)
Rotational constants (GHz): 0.916, 0.484, 0.460

COC(=O)[C@H]1CC[C@@]1(/C=N\O)C(C)C, C10H17NO3

Harmonic vibrations (cm^-1): 54, 68, 84, 107, 115, 160, 173, 190, 196, 208, 220, 239, 254, 282, 334, 342, 356, 397, 416, 462, 491, 557, 605, 633, 739, 768, 794, 842, 868, 907, 920, 934, 937, 960, 966, 980, 997, 1018, 1066, 1085, 1137, 1150, 1158, 1186, 1197, 1212, 1216, 1233, 1234, 1266, 1276, 1315, 1337, 1348, 1372, 1387, 1406, 1411, 1430, 1478, 1487, 1489, 1496, 1500, 1508, 1510, 1515, 1517, 1704, 1789, 3037, 3041, 3044, 3061, 3082, 3087, 3093, 3108, 3115, 3132, 3136, 3139, 3143, 3152, 3156, 3179, 3842
Zero-point energy: 166.6 kcal/mol
Entropy at 298.15 K (vibrations below 60 cm^-1 counted as 60): 510.1 J/(mol K)
Rotational constants (GHz): 1.110, 0.468, 0.453

C=Cc1cnc(C)c(CN[C@H]2COC[C@H]3[C@@H]2C[C@@H]3C(C)C)c1, C19H28N2O

Harmonic vibrations (cm^-1): 15, 19, 38, 42, 66, 75, 80, 115, 125, 135, 145, 170, 192, 207, 228, 235, 259, 263, 302, 314, 325, 349, 372, 386, 401, 423, 435, 446, 452, 467, 496, 522, 540, 555, 636, 667, 699, 718, 736, 760, 770, 782, 806, 844, 892, 906, 920, 928, 929, 935, 949, 950, 962, 968, 979, 992, 1006, 1016, 1017, 1030, 1047, 1061, 1065, 1073, 1077, 1126, 1136, 1152, 1162, 1171, 1182, 1185, 1196, 1210, 1222, 1233, 1249, 1256, 1263, 1264, 1269, 1272, 1291, 1296, 1312, 1322, 1332, 1336, 1348, 1358, 1367, 1372, 1394, 1403, 1404, 1410, 1415, 1420, 1424, 1440, 1463, 1488, 1489, 1492, 1494, 1497, 1498, 1500, 1505, 1511, 1513, 1517, 1522, 1603, 1651, 1682, 2941, 2961, 2978, 2990, 2998, 3025, 3027, 3031, 3035, 3040, 3043, 3062, 3068, 3096, 3097, 3100, 3102, 3102, 3105, 3108, 3110, 3151, 3156, 3157, 3158, 3168, 3246, 3504
Zero-point energy: 276.6 kcal/mol
Entropy at 298.15 K (vibrations below 60 cm^-1 counted as 60): 646.8 J/(mol K)
Rotational constants (GHz): 0.512, 0.118, 0.100

C=Cc1cnc(C)c(CN[C@H]2COC[C@@H]3[C@H]2C[C@@H]3C(C)C)c1, C19H28N2O

Harmonic vibrations (cm^-1): 15, 27, 33, 51, 63, 68, 92, 108, 119, 126, 138, 184, 194, 224, 230, 251, 256, 273, 302, 315, 330, 365, 372, 381, 411, 438, 450, 454, 464, 476, 500, 512, 567, 577, 621, 641, 654, 701, 721, 743, 754, 762, 834, 865, 902, 914, 929, 930, 931, 932, 950, 953, 957, 970, 980, 992, 996, 1008, 1014, 1018, 1032, 1060, 1063, 1068, 1082, 1124, 1137, 1145, 1154, 1169, 1175, 1183, 1197, 1211, 1226, 1238, 1242, 1257, 1267, 1268, 1274, 1288, 1292, 1310, 1317, 1321, 1330, 1338, 1354, 1358, 1360, 1381, 1390, 1404, 1406, 1408, 1415, 1422, 1426, 1433, 1465, 1488, 1490, 1492, 1493, 1498, 1499, 1503, 1508, 1511, 1514, 1516, 1516, 1604, 1649, 1682, 2955, 2974, 2994, 3016, 3024, 3026, 3031, 3036, 3039, 3043, 3052, 3069, 3080, 3096, 3102, 3104, 3107, 3108, 3109, 3111, 3119, 3148, 3152, 3157, 3159, 3170, 3248, 3500
Zero-point energy: 276.9 kcal/mol
Entropy at 298.15 K (vibrations below 60 cm^-1 counted as 60): 644.4 J/(mol K)
Rotational constants (GHz): 0.472, 0.136, 0.124

CC(=O)N[C@H]1CCC[C@H](C(F)(F)F)C1, C9H14F3NO

Harmonic vibrations (cm^-1): 33, 42, 53, 62, 90, 124, 167, 233, 267, 272, 297, 332, 359, 385, 415, 455, 481, 504, 541, 570, 600, 628, 654, 736, 789, 819, 875, 892, 906, 936, 982, 999, 1017, 1059, 1065, 1090, 1106, 1134, 1150, 1162, 1180, 1208, 1237, 1249, 1274, 1300, 1328, 1332, 1346, 1363, 1384, 1392, 1396, 1404, 1423, 1440, 1480, 1489, 1492, 1495, 1502, 1511, 1547, 1746, 3010, 3018, 3037, 3055, 3057, 3064, 3090, 3096, 3098, 3103, 3109, 3143, 3147, 3644
Zero-point energy: 145.1 kcal/mol
Entropy at 298.15 K (vibrations below 60 cm^-1 counted as 60): 495.6 J/(mol K)
Rotational constants (GHz): 1.281, 0.375, 0.343